**Conformers of CC#C[C@](O)(CC(=O)OC)OC (computed, gas phase, atoms numbered as in the SMILES, hydrogens last, machine-learned potential, ±0.4 kJ/mol)**

| conformer | shape | relative energy (kJ/mol) |
| --- | --- | --- |
| 1 | C3-C4-O5-H16 -166°; C3-C4-C6-C7 179°; C4-C6-C7-O8 -42°; C6-C7-O9-C10 179°; C3-C4-O11-C12 -61°; hydrogen bond O5-H···O8 1.92 Å | 0.0 |
| 2 | C3-C4-O5-H16 -68°; C3-C4-C6-C7 64°; C4-C6-C7-O8 26°; C6-C7-O9-C10 -177°; C3-C4-O11-C12 -60°; hydrogen bond O5-H···O8 1.97 Å | 5.9 |
| 3 | C3-C4-O5-H16 -168°; C3-C4-C6-C7 -171°; C4-C6-C7-O8 128°; C6-C7-O9-C10 179°; C3-C4-O11-C12 -58° | 8.7 |
| 4 | C3-C4-O5-H16 -166°; C3-C4-C6-C7 70°; C4-C6-C7-O8 -90°; C6-C7-O9-C10 -177°; C3-C4-O11-C12 -55° | 18.5 |
| 5 | C3-C4-O5-H16 22°; C3-C4-C6-C7 -69°; C4-C6-C7-O8 69°; C6-C7-O9-C10 179°; C3-C4-O11-C12 -59° | 20.1 |